Enthalpies of isomers, computed (gas phase, 298.15 K, ±1.7 kJ/mol):

C12H13NO3S

isomer                                     relative enthalpy (kJ/mol)
C=C[C@@H](S/C=C/c1ccc(OC)cc1)[N+](=O)[O-]  0.0
C=C[C@@H](S/C=C\c1ccc(OC)cc1)[N+](=O)[O-]  4.7

C8H9NO3

isomer                            relative enthalpy (kJ/mol)
O=C(O)N(CO)c1ccccc1               0.0
C=C(C)N(C(=O)O)c1ccco1            124.8
C=C/C=C(\C(=O)CC=C)[N+](=O)[O-]   504.0
C=C/C=C(\C(=O)C1CC1)[N+](=O)[O-]  516.9
C=C/C=C(/C(=O)[N+](=O)[O-])C1CC1  521.8